**Geometry, computed (isolated molecules, Å, at the energy minimum)**

O=C(O)[C@H](NOc1ccccc1)c1cccs1, C12H11NO3S:

Rotational constants (GHz): 0.738, 0.257, 0.207

28
O=C(O)[C@H](NOc1ccccc1)c1cccs1
H 1.8072 -0.6594 -0.7066
O -2.5986 -0.0642 1.8899
H -0.4814 -3.4125 -4.1220
H -0.2984 -0.9961 1.7165
C 1.3125 -1.2501 -1.4605
C -2.1437 0.6219 1.0138
C -0.6637 0.6870 0.6725
C -0.2895 1.9467 2.8956
C -0.6204 -2.5107 -2.1913
C 1.5968 3.2584 2.6021
H -1.1320 1.5122 3.4131
H 0.5533 3.2307 4.4901
C 0.0240 -2.8078 -3.3822
C 1.9428 -1.5579 -2.6652
H -0.5516 0.9998 -0.3650
H -1.6180 -2.8708 -1.9846
H 2.4068 3.9468 2.7729
H 2.9421 -1.1854 -2.8423
C 1.3100 -2.3317 -3.6278
C 0.0145 1.6590 1.5920
H 1.8091 -2.5627 -4.5574
O -0.7001 -1.4977 -0.0939
N -0.0225 -0.6172 0.8133
S 1.4147 2.5082 1.0770
C 0.0304 -1.7336 -1.2355
H -3.7888 1.3731 0.5598
O -2.8765 1.4435 0.2498
C 0.6212 2.8704 3.4758

O=C(O)[C@H](NS)[N+](=O)[O-], C2H4N2O4S:

Rotational constants (GHz): 1.900, 1.086, 0.840

13
O=C(O)[C@H](NS)[N+](=O)[O-]
O -1.2249 0.6137 1.5038
S 1.5758 -2.1163 -0.6854
H -0.3952 -0.3120 -1.5223
H 0.5534 -1.1451 1.1288
N 0.7396 1.0927 -0.4450
O -2.5606 0.2835 -0.2812
H -2.0664 0.8553 1.9125
C -1.4797 0.2830 0.2268
O 0.3312 2.0732 -1.0387
H 2.5674 -1.2077 -0.6306
O 1.7934 0.9945 0.1555
N 0.3607 -1.2759 0.1462
C -0.1947 -0.1389 -0.4706

O=C(O)[C@H](NS)c1ccc([N+](=O)[O-])cc1, C8H8N2O4S:

Rotational constants (GHz): 0.926, 0.284, 0.249

23
O=C(O)[C@H](NS)c1ccc([N+](=O)[O-])cc1
C -0.2191 -2.3754 -0.7120
S -1.9260 2.7981 -0.9126
C 0.9052 -0.2938 -0.9794
C 0.1922 1.7429 0.3242
H -1.0476 3.1373 1.1812
C -0.9709 -0.4794 0.5224
C 0.7852 -1.6354 -1.3144
O 0.5862 2.5090 2.5815
H 1.6818 0.3037 -1.4368
H 1.4454 -2.1066 -2.0248
O -1.2446 -4.4296 -0.5091
N -0.3540 -3.7967 -1.0565
N -1.0872 2.3981 0.4944
H -1.6558 -0.0142 1.2164
C 0.9641 1.8832 1.6279
H 0.8138 2.2313 -0.4389
H 2.5841 1.4019 2.4174
C -1.1033 -1.8227 0.2017
O 0.4343 -4.2601 -1.8674
H -1.8714 -2.4386 0.6412
H -1.0925 3.7070 -1.4639
O 2.1452 1.2528 1.5700
C 0.0348 0.2873 -0.0624

O=C(O)[C@H](N[N+](=O)[O-])C(F)(F)F, C3H3F3N2O4:

Rotational constants (GHz): 1.331, 0.751, 0.601

15
O=C(O)[C@H](N[N+](=O)[O-])C(F)(F)F
H -0.2569 0.8921 -1.0878
F -2.3602 1.2157 0.3060
F -1.8600 -0.6242 1.3092
N 0.3529 0.8891 0.8981
O 1.9867 1.4497 -0.5155
C 0.3855 -1.0906 -0.5575
O 0.1427 -1.4614 -1.8146
H 0.5871 -2.3078 -1.9566
H 0.3657 0.3487 1.7549
C -0.2861 0.2403 -0.2197
F -2.3938 -0.6421 -0.7796
C -1.7513 0.0463 0.1572
N 1.6730 1.2825 0.6478
O 1.0562 -1.6985 0.2286
O 2.3585 1.4603 1.6295

O=C(O)[C@H](N[N+](=O)[O-])OC(F)(F)F, C3H3F3N2O5:

Rotational constants (GHz): 0.904, 0.729, 0.466

16
O=C(O)[C@H](N[N+](=O)[O-])OC(F)(F)F
H -0.4379 -2.2251 -2.6519
F 2.8794 1.4131 -0.7566
C 1.9641 0.8557 0.0087
O 0.9273 0.5068 -0.7893
O -0.3099 0.0087 2.4662
N -1.0804 0.6102 0.4614
H 0.2889 -0.9346 0.5493
F 2.4983 -0.2010 0.6195
F 1.6096 1.7225 0.9507
O 0.0498 -1.7806 -1.9458
C -0.8046 -0.9830 -1.3139
O -2.2697 0.9378 2.2827
H -1.9910 0.6735 0.0240
O -1.9714 -0.8690 -1.5724
N -1.2302 0.4958 1.8405
C -0.1222 -0.2308 -0.1732

O=C(O)[C@H](N[N+](=O)[O-])c1ccco1, C6H6N2O5:

Rotational constants (GHz): 1.386, 0.556, 0.475

19
O=C(O)[C@H](N[N+](=O)[O-])c1ccco1
H 0.3773 -1.9779 0.2882
C -0.0934 0.7716 -2.8522
O -0.5202 -1.2446 3.0597
N -0.3120 -1.5076 0.8607
C 0.9260 0.5567 1.3689
C 0.5909 0.4719 -1.6314
O -1.6080 0.4786 -1.2370
H -1.2015 0.3287 1.2583
H 1.5345 2.1403 2.1428
C -1.4142 0.7622 -2.5521
O 0.2237 -3.1312 2.2650
H 1.6520 0.3933 -1.4693
C -0.3228 -0.0577 0.7502
O 1.9828 -0.0092 1.4375
N -0.1781 -1.9913 2.1602
O 0.7014 1.8056 1.7866
H 0.3409 0.9706 -3.8150
C -0.3756 0.3054 -0.6931
H -2.3038 0.9348 -3.1280